Bond strengths, calculated (isolated molecules, 298.15 K, from a machine-learned potential, ±0.6 kcal/mol)

**CC(=O)NC1CC(C#N)CCC1=O**

bond: radicals formed; bond dissociation enthalpy (kcal/mol)
C-C: CC(=O)NC1C[CH]CCC1=O + [C]#N; 118.6
N-H: CC(=O)[N]C1CC(C#N)CCC1=O + [H] (hydrogen atom); 109.3
C-H: CC(=O)NC1[CH]C(C#N)CCC1=O + [H] (hydrogen atom); 101.7
C-H: CC(=O)NC1CC(C#N)[CH]CC1=O + [H] (hydrogen atom); 100.2
C-H: [CH2]C(=O)NC1CC(C#N)CCC1=O + [H] (hydrogen atom); 98.4
C-N: C[C]=O (acetyl radical) + N#CC1CCC(=O)C([NH])C1; 97.8
C-H: CC(=O)NC1CC(C#N)C[CH]C1=O + [H] (hydrogen atom); 93.0
C-H: CC(=O)NC1C[C](C#N)CCC1=O + [H] (hydrogen atom); 91.1
C-N: CC([NH])=O + N#CC1C[CH]C(=O)CC1; 90.4
C-C: [CH3] (methyl radical) + N#CC1CCC(=O)C(N[C]=O)C1; 89.4
C-H: CC(=O)N[C]1CC(C#N)CCC1=O + [H] (hydrogen atom); 81.0

**CC#CC=CN(C)CCC**

C-C: [C]#CC + [CH]=CN(C)CCC; 140.4
C-C: [CH3] (methyl radical) + [C]#CC=CN(C)CCC; 107.7
C-H: CC#CC=[C]N(C)CCC + [H] (hydrogen atom); 105.5
C-H: CC#C[C]=CN(C)CCC + [H] (hydrogen atom); 102.3
C-H: [CH2]CCN(C)C=CC#CC + [H] (hydrogen atom); 101.6
C-H: CC#CC=CN(C)C[CH]C + [H] (hydrogen atom); 98.8
C-N: [CH]=CC#CC + CCC[N]C; 98.5
C-H: CC#CC=CN(C)[CH]CC + [H] (hydrogen atom); 91.9
C-H: [CH2]N(C=CC#CC)CCC + [H] (hydrogen atom); 90.3
C-C: [CH2]CN(C)C=CC#CC + [CH3] (methyl radical); 90.0
C-H: [CH2]C#CC=CN(C)CCC + [H] (hydrogen atom); 85.9
C-C: [CH2]N(C)C=CC#CC + [CH2]C (ethyl radical); 79.4
C-N: CC#CC=C[N]C + [CH2]CC; 64.9
C-N: CC#CC=C[N]CCC + [CH3] (methyl radical); 63.6

**C=CCNC=Cc1ccc(OC)cc1**

C-C: [CH]=CNCC=C + COc1cc[c]cc1; 118.1
C-H: C=CCNC=Cc1c[c]c(OC)cc1 + [H] (hydrogen atom); 112.2
C-H: [CH]=CCNC=Cc1ccc(OC)cc1 + [H] (hydrogen atom); 111.1
C-H: C=CCNC=Cc1[c]cc(OC)cc1 + [H] (hydrogen atom); 109.3
C-H: C=[C]CNC=Cc1ccc(OC)cc1 + [H] (hydrogen atom); 107.7
C-H: C=CCNC=[C]c1ccc(OC)cc1 + [H] (hydrogen atom); 106.8
C-H: C=CCN[C]=Cc1ccc(OC)cc1 + [H] (hydrogen atom); 106.1
C-O: C=CCNC=Cc1cc[c]cc1 + C[O] (methoxy radical); 101.4
C-N: C=CC[NH] + [CH]=Cc1ccc(OC)cc1; 99.5
C-H: [CH2]Oc1ccc(C=CNCC=C)cc1 + [H] (hydrogen atom); 97.4
C-C: [CH]=C (vinyl radical) + [CH2]NC=Cc1ccc(OC)cc1; 91.2
N-H: C=CC[N]C=Cc1ccc(OC)cc1 + [H] (hydrogen atom); 79.3
C-H: C=C[CH]NC=Cc1ccc(OC)cc1 + [H] (hydrogen atom); 76.6
C-O: C=CCNC=Cc1ccc([O])cc1 + [CH3] (methyl radical); 57.7
C-N: [CH2]C=C (allyl radical) + COc1ccc(C=C[NH])cc1; 50.2

**CC(=O)c1cc(Cc2ccccc2)on1**

C-H: CC(=O)c1[c]c(Cc2ccccc2)on1 + [H] (hydrogen atom); 123.2
C-H: CC(=O)c1cc(Cc2cc[c]cc2)on1 + [H] (hydrogen atom); 113.1
C-H: CC(=O)c1cc(Cc2[c]cccc2)on1 + [H] (hydrogen atom); 112.9
C-H: CC(=O)c1cc(Cc2c[c]ccc2)on1 + [H] (hydrogen atom); 112.9
C-C: C[C]=O (acetyl radical) + [c]1cc(Cc2ccccc2)on1; 101.6
C-C: CC(=O)c1c[c]on1 + [CH2]c1ccccc1 (benzyl radical); 100.5
C-H: [CH2]C(=O)c1cc(Cc2ccccc2)on1 + [H] (hydrogen atom); 95.8
C-C: [CH2]c1cc(C(C)=O)no1 + [c]1ccccc1 (phenyl radical); 90.9
C-C: [CH3] (methyl radical) + O=[C]c1cc(Cc2ccccc2)on1; 89.6
C-H: CC(=O)c1cc([CH]c2ccccc2)on1 + [H] (hydrogen atom); 82.0

**Brc1ncccc1-c1ccccc1**

C-C: Brc1[c]cccn1 + [c]1ccccc1 (phenyl radical); 117.2
C-H: Brc1nc[c]cc1-c1ccccc1 + [H] (hydrogen atom); 113.8
C-H: Brc1ncccc1-c1[c]cccc1 + [H] (hydrogen atom); 113.3
C-H: Brc1ncccc1-c1cc[c]cc1 + [H] (hydrogen atom); 112.9
C-H: Brc1ncc[c]c1-c1ccccc1 + [H] (hydrogen atom); 112.8
C-H: Brc1ncccc1-c1c[c]ccc1 + [H] (hydrogen atom); 112.8
C-H: Brc1n[c]ccc1-c1ccccc1 + [H] (hydrogen atom); 108.3
C-Br: [Br] (bromine atom) + [c]1ncccc1-c1ccccc1; 74.6

**CC(C)(C)c1cccc(CC(F)F)c1**

C-F: CC(C)(C)c1cccc(C[CH]F)c1 + [F] (fluorine atom); 121.8
C-H: CC(C)(C)c1cc[c]c(CC(F)F)c1 + [H] (hydrogen atom); 112.9
C-H: CC(C)(C)c1c[c]cc(CC(F)F)c1 + [H] (hydrogen atom); 112.5
C-H: CC(C)(C)c1[c]ccc(CC(F)F)c1 + [H] (hydrogen atom); 111.7
C-H: CC(C)(C)c1[c]c(CC(F)F)ccc1 + [H] (hydrogen atom); 111.5
C-C: CC(C)(C)c1c[c]ccc1 + [CH2]C(F)F; 105.0
C-H: [CH2]C(C)(C)c1cccc(CC(F)F)c1 + [H] (hydrogen atom); 102.3
C-H: CC(C)(C)c1cccc(C[C](F)F)c1 + [H] (hydrogen atom); 101.6
C-C: C[C](C)C (tert-butyl radical) + FC(F)Cc1c[c]ccc1; 98.6
C-H: CC(C)(C)c1cccc([CH]C(F)F)c1 + [H] (hydrogen atom); 91.5
C-C: [CH2]c1cccc(C(C)(C)C)c1 + F[CH]F; 83.7
C-C: [CH3] (methyl radical) + C[C](C)c1cccc(CC(F)F)c1; 76.0

**NCC(N)CC(=O)O**

C-O: NCC(N)C[C]=O + [OH] (hydroxyl radical); 111.6
O-H: NCC(N)CC([O])=O + [H] (hydrogen atom); 111.5
N-H: [NH]C(CN)CC(=O)O + [H] (hydrogen atom); 102.2
N-H: [NH]CC(N)CC(=O)O + [H] (hydrogen atom); 100.8
C-H: NCC(N)[CH]C(=O)O + [H] (hydrogen atom); 96.1
C-C: [CH2]C(N)CN + O=[C]O; 95.6
C-H: NC[C](N)CC(=O)O + [H] (hydrogen atom); 92.8
C-H: N[CH]C(N)CC(=O)O + [H] (hydrogen atom); 92.7
C-N: [NH2] (amino radical) + [CH2]C(N)CC(=O)O; 88.5
C-N: NC[CH]CC(=O)O + [NH2] (amino radical); 88.4
C-C: N[CH]CN + [CH2]C(=O)O; 80.9
C-C: [CH2]N + N[CH]CC(=O)O; 77.9

**CCC(=O)SCC1CC1**

C-H: CCC(=O)SCC1[CH]C1 + [H] (hydrogen atom); 109.0
C-H: CCC(=O)SC[C]1CC1 + [H] (hydrogen atom); 105.9
C-H: [CH2]CC(=O)SCC1CC1 + [H] (hydrogen atom); 101.8
C-H: CCC(=O)S[CH]C1CC1 + [H] (hydrogen atom); 93.5
C-C: [CH2]SC(=O)CC + [CH]1CC1; 93.4
C-H: C[CH]C(=O)SCC1CC1 + [H] (hydrogen atom); 91.9
C-C: [CH3] (methyl radical) + [CH2]C(=O)SCC1CC1; 85.2
C-C: [CH2]C (ethyl radical) + O=[C]SCC1CC1; 82.5
C-S: CC[C]=O + [S]CC1CC1; 75.9
C-S: CCC(=O)[S] + [CH2]C1CC1; 75.1